**Calculated proton affinity by substituent (isolated molecules, 298.15 K, ±0.02 eV)**

{"substituent": "fluoro", "molecule": "COc1cccnc1F", "product": "COc1ccc[nH+]c1F", "proton_affinity_ev": 9.330}
{"substituent": "methylthio", "molecule": "COc1cccnc1SC", "product": "COc1ccc[nH+]c1SC", "proton_affinity_ev": 9.863}
{"substituent": "H", "molecule": "COc1cccnc1 (3-methoxypyridine)", "product": "COc1ccc[nH+]c1", "proton_affinity_ev": 9.791}
{"substituent": "hydroxy", "molecule": "COc1cccnc1O", "product": "COc1ccc[nH+]c1O", "proton_affinity_ev": 9.798}
{"substituent": "methyl", "molecule": "COc1cccnc1C", "product": "COc1ccc[nH+]c1C", "proton_affinity_ev": 9.977}